Computed proton affinities of COC(=O)C1CC(=O)OC1=O (gas phase, 298.15 K, ±0.5 kcal/mol)

{"ion_formed": "COC(=O)C1CC(=O)OC1=[OH+]", "atom": "O", "proton_affinity_kcal_per_mol": 193.6}
{"ion_formed": "COC(=[OH+])C1CC(=O)OC1=O", "atom": "O", "proton_affinity_kcal_per_mol": 193.3}
{"ion_formed": "COC(=O)C1CC(=[OH+])OC1=O", "atom": "O", "proton_affinity_kcal_per_mol": 189.4}